Computed reaction thermochemistry (isolated molecules, 298.15 K, ±0.5 to 1.2 kcal/mol)

reaction: ΔH (kcal/mol) | Gibbs energy of reaction (kcal/mol)
CCCNS(=O)(=O)CC=O + methane, C = propane, CCC + CNS(=O)(=O)CC=O: 4.8 | 2.9
CCCNS(=O)(=O)CC=O + methane, C = ethane, CC + CCNS(=O)(=O)CC=O: 2.8 | 1.7
CCCNS(=O)(=O)CC=O + hydrogen, [H][H] = CCCNS(=O)(=O)CCO: -20.8 | -11.8
CCCNS(=O)(=O)CC=O + chlorine, ClCl = O=CCS(=O)(=O)NCCCCl + hydrogen chloride, Cl: -27.9 | -27.3
CCCNS(=O)(=O)CC=O + hydrogen peroxide, OO = CCCNS(=O)(=O)CC(=O)O + water, O: -88.2 | -86.7
CCCNS(=O)(=O)CC=O + hydrogen cyanide, C#N = CCCNS(=O)(=O)CC(O)C#N: -16.9 | -4.6
CCCNS(=O)(=O)CC=O + water, O = CCCNS(=O)(=O)CC(O)O: -12.3 | 0.4
CCCNS(=O)(=O)CC=O + hydroxylamine, NO = CCCNS(=O)(=O)CC=NO + water, O: -13.7 | -12.3
C=CC=CC(=O)S + bromine, BrBr = C=CC(Br)C(Br)C(=O)S: -18.9 | -7.4
C=CC=CC(=O)S + water, O = CC(O)C=CC(=O)S: -7.5 | 3.7
C=CC=CC(=O)S + 1,3-butadiene, C=CC=C = C=CC1CC=CCC1C(=O)S: -34.4 | -19.7
C=CC=CC(=O)S + water, O = C=CC(O)CC(=O)S: -4.7 | 7.3
C=CC=CC(=O)S + methane, C = propene, C=CC + C=CC(=O)S: 9.6 | 7.7
C=CC=CC(=O)S + hydrogen chloride, Cl = CC(Cl)C=CC(=O)S: -11.6 | -1.1
C=CC=CC(=O)S + 1,3-butadiene, C=CC=C = O=C(S)C=CC1CC=CCC1: -35.9 | -21.4
C=CC=CC(=O)S + hydrogen, [H][H] = C=CCCC(=O)S: -23.3 | -14.7
COC1CCN(P(C)CC(CCl)CCl)CC1C#Cc1cccs1 + chlorine, ClCl = COC1(Cl)CCN(P(C)CC(CCl)CCl)CC1C#Cc1cccs1 + hydrogen chloride, Cl: -31.7 | -30.7
COC1CCN(P(C)CC(CCl)CCl)CC1C#Cc1cccs1 + hydrogen, [H][H] = COC1CCN(P(C)CC(CCl)CCl)CC1C=Cc1cccs1: -34.4 | -25.9
COC1CCN(P(C)CC(CCl)CCl)CC1C#Cc1cccs1 + chlorine, ClCl = COC1C(Cl)CN(P(C)CC(CCl)CCl)CC1C#Cc1cccs1 + hydrogen chloride, Cl: -28.0 | -27.5
COC1CCN(P(C)CC(CCl)CCl)CC1C#Cc1cccs1 + water, O = COC1CCN(P(C)CC(CO)CCl)CC1C#Cc1cccs1 + hydrogen chloride, Cl: 11.1 | 10.4
COC1CCN(P(C)CC(CCl)CCl)CC1C#Cc1cccs1 + chlorine, ClCl = COC1CCN(P(C)CC(CCl)CCl)CC1C#Cc1ccc(Cl)s1 + hydrogen chloride, Cl: -19.0 | -18.7
COC1CCN(P(C)CC(CCl)CCl)CC1C#Cc1cccs1 + methane, C = C#CC1CN(P(C)CC(CCl)CCl)CCC1OC + 2-methylthiophene, Cc1cccs1: 12.9 | 8.6
COC1CCN(P(C)CC(CCl)CCl)CC1C#Cc1cccs1 + chlorine, ClCl = COC1CCN(P(C)CC(CCl)CCl)CC1C#Cc1cc(Cl)cs1 + hydrogen chloride, Cl: -26.3 | -25.2
COC1CCN(P(C)CC(CCl)CCl)CC1C#Cc1cccs1 + methane, C = chloromethane, CCl + COC1CCN(P(C)CC(C)CCl)CC1C#Cc1cccs1: 5.9 | 4.0
NCCCC(CN)CC(N)=O + methane, C = CC(CCCN)CC(N)=O + methylamine, CN: 6.8 | 3.4
NCCCC(CN)CC(N)=O + chlorine, ClCl = NCC(Cl)CC(CN)CC(N)=O + hydrogen chloride, Cl: -30.0 | -28.5
NCCCC(CN)CC(N)=O + methane, C = CC(CN)CCCN + acetamide, CC(N)=O: 5.6 | 2.1
NCCCC(CN)CC(N)=O + water, O = ammonia, N + NCCCC(CN)CC(=O)O: 1.7 | 2.0
NCCCC(CN)CC(N)=O + chlorine, ClCl = NCCCC(CN)C(Cl)C(N)=O + hydrogen chloride, Cl: -28.3 | -27.9